**Calculated electron affinities of radicals (gas phase, 298.15 K, ±2 kJ/mol)**

radical,anion,electron affinity (kJ/mol)
[CH2]C(=O)OC1CCC(=O)C(S)C1,[CH2-]C(=O)OC1CCC(=O)C(S)C1,214.6
CC(=O)OC1C[CH]C(=O)C(S)C1,CC(=O)OC1C[CH-]C(=O)C(S)C1,221.2
CC(=O)OC1CCC(=O)[C](S)C1,CC(=O)OC1CCC(=O)[C-](S)C1,179.6
CC(=O)OC1CCC(=O)C([S])C1,CC(=O)OC1CCC(=O)C([S-])C1,266.3
[CH2]C(=O)OC1CCC(=O)C(c2ccccc2)C1,[CH2-]C(=O)OC1CCC(=O)C(c2ccccc2)C1,208.0
CC(=O)OC1C[CH]C(=O)C(c2ccccc2)C1,CC(=O)OC1C[CH-]C(=O)C(c2ccccc2)C1,197.7
CC(=O)OC1CCC(=O)[C](c2ccccc2)C1,CC(=O)OC1CCC(=O)[C-](c2ccccc2)C1,211.6
CC(C)(C)[C]1CC(C#N)CCC1=O,CC(C)(C)[C-]1CC(C#N)CCC1=O,206.7
CC(C)(C)C1C[C](C#N)CCC1=O,CC(C)(C)C1C[C-](C#N)CCC1=O,166.3
CC(C)(C)C1CC(C#N)C[CH]C1=O,CC(C)(C)C1CC(C#N)C[CH-]C1=O,216.8
CC(C)(C)[C]1CC(C(=O)O)CCC1=O,CC(C)(C)[C-]1CC(C(=O)O)CCC1=O,181.3
CC(C)(C)C1C[C](C(=O)O)CCC1=O,CC(C)(C)C1C[C-](C(=O)O)CCC1=O,192.4
CC(C)(C)C1CC(C([O])=O)CCC1=O,CC(C)(C)C1CC(C(=O)[O-])CCC1=O,367.7
CC(C)(C)C1CC(C(=O)O)C[CH]C1=O,CC(C)(C)C1CC(C(=O)O)C[CH-]C1=O,176.8
CC(C)(C)[C]1CC(C2CC2)CCC1=O,CC(C)(C)[C-]1CC(C2CC2)CCC1=O,162.3
CC(C)(C)C1CC(C2CC2)C[CH]C1=O,CC(C)(C)C1CC(C2CC2)C[CH-]C1=O,183.9
CC(C)(C)[C]1CC(CN)CCC1=O,CC(C)(C)[C-]1CC(CN)CCC1=O,168.5
CC(C)(C)C1CC(C[NH])CCC1=O,CC(C)(C)C1CC(C[NH-])CCC1=O,106.1
CC(C)(C)C1CC(CN)C[CH]C1=O,CC(C)(C)C1CC(CN)C[CH-]C1=O,161.9
CC(C)(C)[C]1CC(CO)CCC1=O,CC(C)(C)[C-]1CC(CO)CCC1=O,176.0
CC(C)(C)C1CC(C[O])CCC1=O,CC(C)(C)C1CC(C[O-])CCC1=O,228.2
CC(C)(C)C1CC(CO)C[CH]C1=O,CC(C)(C)C1CC(CO)C[CH-]C1=O,169.8
CC(C)(C)[C]1CC(F)CCC1=O,CC(C)(C)[C-]1CC(F)CCC1=O,185.2
CC(C)(C)C1CC(F)C[CH]C1=O,CC(C)(C)C1CC(F)C[CH-]C1=O,195.6